## Electron affinities of radicals (calculated, isolated molecules, 298.15 K, ±2 kJ/mol)

radical: anion; electron affinity (kJ/mol)
NC1C[C](C=O)CO1: NC1C[C-](C=O)CO1; 176.1
NC1C[C](C(=O)O)CO1: NC1C[C-](C(=O)O)CO1; 178.1
[NH]C1CC(O)CO1: [NH-]C1CC(O)CO1; 184.2
NC(=O)[C]1COC(OO)C1: NC(=O)[C-]1COC(OO)C1; 187.8
NC(=O)[C]1COC([N+](=O)[O-])C1: NC(=O)[C-]1COC([N+](=O)[O-])C1; 202.4
NC1CC([O])CO1: NC1CC([O-])CO1; 227.5
NC1CC([S])CO1: NC1CC([S-])CO1; 229.9
NC(=O)C1COC(O[O])C1: NC(=O)C1COC(O[O-])C1; 241.0
[NH]C(=O)C1COC([N+](=O)[O-])C1: [NH-]C(=O)C1COC([N+](=O)[O-])C1; 336.3
[NH]C(=O)C1COC(OO)C1: [NH-]C(=O)C1COC(OO)C1; 340.0
NC1CC(C([O])=O)CO1: NC1CC(C(=O)[O-])CO1; 367.1